Conformers of COP(=O)(OC)[C@H]1CCC[C@H](C(F)(F)F)C1, calculated (gas phase, atoms numbered as in the SMILES, hydrogens last, machine-learned potential, ±0.4 kJ/mol)

conformer: shape, relative energy (kJ/mol)
1: C1-O2-P3-O4 46°; O2-P3-O5-C6 145°; O2-P3-C7-C8 165°; C10-C11-C12-F13 179°; P3 on C7 axial; C12 on C11 equatorial, 0.0
2: C1-O2-P3-O4 39°; O2-P3-O5-C6 -50°; O2-P3-C7-C8 167°; C10-C11-C12-F13 178°; P3 on C7 axial; C12 on C11 equatorial, 5.8
3: C1-O2-P3-O4 -4°; O2-P3-O5-C6 71°; O2-P3-C7-C8 -77°; C10-C11-C12-F13 -61°; P3 on C7 axial; C12 on C11 equatorial, 6.8
4: C1-O2-P3-O4 49°; O2-P3-O5-C6 146°; O2-P3-C7-C8 166°; C10-C11-C12-F13 174°; P3 on C7 equatorial; C12 on C11 axial, 6.9
5: C1-O2-P3-O4 178°; O2-P3-O5-C6 84°; O2-P3-C7-C8 178°; C10-C11-C12-F13 176°; P3 on C7 equatorial; C12 on C11 axial, 11.5